## Electron affinities of radicals (calculated, gas phase, 298.15 K, machine-learned potential, ±0.5 kcal/mol)

| radical | anion | electron affinity (kcal/mol) |
| --- | --- | --- |
| [NH]CCOC(=O)NCO | [NH-]CCOC(=O)NCO | 26.2 |
| NCOC(=O)N[CH]C(N)=O | NCOC(=O)N[CH-]C(N)=O | 33.9 |
| [NH]CNC(=O)OCc1ccccc1 | [NH-]CNC(=O)OCc1ccccc1 | 34.5 |
| [NH]CNC(=O)OCCc1ccccc1 | [NH-]CNC(=O)OCCc1ccccc1 | 36.0 |
| [NH]CNC(=O)OCF | [NH-]CNC(=O)OCF | 37.3 |
| NCCOC(=O)NCC[O] | NCCOC(=O)NCC[O-] | 58.8 |
| NCCOC(=O)NC[O] | NCCOC(=O)NC[O-] | 58.8 |
| NC[N]C(=O)OCc1ccccc1 | NC[N-]C(=O)OCc1ccccc1 | 67.9 |
| NC[N]C(=O)OCCc1ccccc1 | NC[N-]C(=O)OCCc1ccccc1 | 67.9 |
| NCCOC(=O)[N]CCO | NCCOC(=O)[N-]CCO | 69.4 |
| NCCOC(=O)[N]CO | NCCOC(=O)[N-]CO | 70.7 |
| NC[N]C(=O)OCF | NC[N-]C(=O)OCF | 73.1 |
| NCOC(=O)[N]CC(N)=O | NCOC(=O)[N-]CC(N)=O | 74.2 |
| NCOC(=O)[N]CC(F)(F)F | NCOC(=O)[N-]CC(F)(F)F | 74.7 |
| NC[N]C(=O)OCCl | NC[N-]C(=O)OCCl | 75.5 |
| [NH]C(=O)CNC(=O)OCN | [NH-]C(=O)CNC(=O)OCN | 78.3 |